**Heats of reaction, calculated (isolated molecules, 298.15 K, machine-learned potential, ±3 kJ/mol)**

reaction	type	reaction enthalpy (kJ/mol)	ΔG (kJ/mol)
C=CC=C(CC)C(=O)S(C)=O + hydrogen ([H][H]) -> CCC=C(CC)C(=O)S(C)=O	hydrogenation of the C=C bond	-109.0	-74.3
C=CC=C(CC)C(=O)c1ccco1 + hydrogen ([H][H]) -> C=CCC(CC)C(=O)c1ccco1	hydrogenation of the C=C bond	-99.7	-64.7